# Reaction enthalpies from bond strengths, computed (gas phase, 298.15 K, bond dissociation enthalpies in kJ/mol, from a machine-learned potential, ±2 kJ/mol)

CSc1ccc(CO)[nH]1 + hydrogen fluoride (F) -> CSc1ccc(F)[nH]1 + methanol (CO); broken C-C in CSc1ccc(CO)[nH]1 449.1, F-H in hydrogen fluoride (F) 570.3; formed C-F in CSc1ccc(F)[nH]1 526.8, C-H in methanol (CO) 401.6; ΔH 1019.4 - 928.4 = 91.0 kJ/mol